**Bonds broken and formed, computed (gas phase, 298.15 K, bond dissociation enthalpies in kJ/mol, machine-learned potential, ±2 kJ/mol)**

CC(=O)OC1COC(CN)C1 + hydrogen, [H][H] -> acetaldehyde, CC=O + NCC1CC(O)CO1: ΔH 24 kJ/mol
  broken: C-O in CC(=O)OC1COC(CN)C1 420, H-H in hydrogen, [H][H] 435
  formed: C-H in acetaldehyde, CC=O 373, O-H in NCC1CC(O)CO1 458

O=Cc1ccnc(Br)n1 + ammonia, N -> Nc1ccnc(Br)n1 + formaldehyde, C=O: ΔH 10 kJ/mol
  broken: C-C in O=Cc1ccnc(Br)n1 385, N-H in ammonia, N 449
  formed: C-N in Nc1ccnc(Br)n1 456, C-H in formaldehyde, C=O 368